# Reaction energies, calculated (isolated molecules, 298.15 K, ±0.8 kcal/mol)

| reaction | type | reaction enthalpy (kcal/mol) |
| --- | --- | --- |
| COC(=O)C(Cl)OC(=O)C(O)[N+](=O)[O-] + hydrogen chloride, Cl = COC(=O)COC(=O)C(O)[N+](=O)[O-] + chlorine, ClCl | reverse of the chlorination of a saturated carbon | 23.2 |
| O=C(CC(Cl)C(O)c1ccc(Cl)cc1)C(F)(F)F = O=C(C=CC(O)c1ccc(Cl)cc1)C(F)(F)F + hydrogen chloride, Cl | reverse of the addition of hydrogen chloride to the C=C bond | 15.1 |
| O=S1(=O)CCC(O)C1C(F)(F)F = O=S1(=O)CCC=C1C(F)(F)F + water, O | reverse of the addition of water to the C=C bond | 12.3 |